**Bond lengths and angles of NCC/N=C\CBr (computed, isolated molecules, atoms numbered as in the SMILES, hydrogens last)**

| bond | length (Å) |
| --- | --- |
| N1-C2 | 1.462 |
| C2-C3 | 1.520 |
| C3-N4 | 1.452 |
| N4=C5 | 1.271 |
| C5-C6 | 1.498 |
| C6-Br7 | 1.954 |

| angle | value (degrees) |
| --- | --- |
| N1-C2-C3 | 109.8 |
| C2-C3-N4 | 109.1 |
| C3-N4-C5 | 120.4 |
| N4-C5-C6 | 128.7 |
| C5-C6-Br7 | 108.7 |